Isomers (calculated, gas phase, 298.15 K)

C2H4N2O3 (±1.4 kJ/mol)

| isomer | relative enthalpy (kJ/mol) |
| --- | --- |
| C/[N+]([O-])=C\[N+](=O)[O-] | 433 |
| O=[N+]([O-])[C@H]1C[N@]1O | 453 |
| O=CNC(=O)NO | 0 |
| O=[N+]([O-])C/C=N\O | 356 |
| N[C@H]1O[C@H]1[N+](=O)[O-] | 299 |

C12H15NOS (±1 kJ/mol)

| isomer | relative enthalpy (kJ/mol) |
| --- | --- |
| C=C[C@H](CC(C)=O)N/C=C/c1cccs1 | 5 |
| C=C[C@H](CC(C)=O)N/C=C\c1cccs1 | 0 |

C10H14O (±2 kJ/mol)

| isomer | relative enthalpy (kJ/mol) |
| --- | --- |
| CC[C@H](C)Oc1ccccc1 | 36 |
| CC(=O)CC=C=CC1CCC1 | 257 |
| CC#C[C@H](C=O)/C=C/C(C)C | 252 |
| CC(=O)CC=C=CCC1CC1 | 268 |
| Cc1c(O)cccc1C(C)C | 0 |
| C#CC[C@@H]1CC[C@@H](C=O)CC1 | 183 |

C13H17N3O3S (±4 kJ/mol)

| isomer | relative enthalpy (kJ/mol) |
| --- | --- |
| CS[C@H](C(=O)NC(C)=O)[C@H](C)c1ccc(C(C)=O)nn1 | 3 |
| c1nocc1OCC1(COc2csnn2)CCCCC1 | 316 |
| NS(=O)(=O)[C@H]1CC[C@@H]1NC(=O)c1ccc2c(c1)CCN2 | 0 |
| C=C[C@H]1SCC[C@H]2[C@H]([N+](=O)[O-])C[C@@H](C=O)N[C@]12C#CN | 478 |
| C[C@H](Cn1ccc(S(N)(=O)=O)n1)c1ccc(CO)cc1 | 66 |
| CCc1ccc([C@](C)(O)n2cnnc2)c(S(C)(=O)=O)c1 | 71 |